# Calculated bond lengths and angles of C[C@H](c1cnc2ccccc2c1)[C@H]1CC[C@H](Sc2cncs2)C1 (isolated molecules, atoms numbered as in the SMILES, hydrogens last)

{"bond": "C1-C2", "length_angstrom": 1.526}
{"bond": "C2-C3", "length_angstrom": 1.511}
{"bond": "C3:C4", "length_angstrom": 1.422}
{"bond": "C4:N5", "length_angstrom": 1.314}
{"bond": "N5:C6", "length_angstrom": 1.363}
{"bond": "C6:C7", "length_angstrom": 1.415}
{"bond": "C7:C8", "length_angstrom": 1.371}
{"bond": "C8:C9", "length_angstrom": 1.414}
{"bond": "C9:C10", "length_angstrom": 1.371}
{"bond": "C10:C11", "length_angstrom": 1.416}
{"bond": "C11:C12", "length_angstrom": 1.412}
{"bond": "C2-C13", "length_angstrom": 1.547}
{"bond": "C13-C14", "length_angstrom": 1.553}
{"bond": "C14-C15", "length_angstrom": 1.533}
{"bond": "C15-C16", "length_angstrom": 1.524}
{"bond": "C16-S17", "length_angstrom": 1.811}
{"bond": "S17-C18", "length_angstrom": 1.746}
{"bond": "C18:C19", "length_angstrom": 1.368}
{"bond": "C19:N20", "length_angstrom": 1.370}
{"bond": "N20:C21", "length_angstrom": 1.305}
{"bond": "C21:S22", "length_angstrom": 1.715}
{"bond": "C16-C23", "length_angstrom": 1.525}
{"bond": "C12:C3", "length_angstrom": 1.373}
{"bond": "C23-C13", "length_angstrom": 1.544}
{"bond": "C11:C6", "length_angstrom": 1.415}
{"bond": "S22:C18", "length_angstrom": 1.726}
{"bond": "C1-H24", "length_angstrom": 1.089}
{"bond": "C1-H25", "length_angstrom": 1.090}
{"bond": "C1-H26", "length_angstrom": 1.089}
{"bond": "C2-H27", "length_angstrom": 1.094}
{"bond": "C4-H28", "length_angstrom": 1.083}
{"bond": "C7-H29", "length_angstrom": 1.081}
{"bond": "C8-H30", "length_angstrom": 1.081}
{"bond": "C9-H31", "length_angstrom": 1.081}
{"bond": "C10-H32", "length_angstrom": 1.082}
{"bond": "C12-H33", "length_angstrom": 1.084}
{"bond": "C13-H34", "length_angstrom": 1.092}
{"bond": "C14-H35", "length_angstrom": 1.089}
{"bond": "C14-H36", "length_angstrom": 1.089}
{"bond": "C15-H37", "length_angstrom": 1.093}
{"bond": "C15-H38", "length_angstrom": 1.088}
{"bond": "C16-H39", "length_angstrom": 1.093}
{"bond": "C19-H40", "length_angstrom": 1.079}
{"bond": "C21-H41", "length_angstrom": 1.079}
{"bond": "C23-H42", "length_angstrom": 1.089}
{"bond": "C23-H43", "length_angstrom": 1.092}

{"angle": "C1-C2-C3", "value_degrees": 113.2}
{"angle": "C1-C2-C13", "value_degrees": 111.2}
{"angle": "C3-C2-C13", "value_degrees": 112.9}
{"angle": "C2-C3-C4", "value_degrees": 122.6}
{"angle": "C2-C3-C12", "value_degrees": 120.8}
{"angle": "C4-C3-C12", "value_degrees": 116.6}
{"angle": "C3-C4-N5", "value_degrees": 125.2}
{"angle": "C4-N5-C6", "value_degrees": 117.7}
{"angle": "N5-C6-C7", "value_degrees": 118.5}
{"angle": "N5-C6-C11", "value_degrees": 122.2}
{"angle": "C7-C6-C11", "value_degrees": 119.3}
{"angle": "C6-C7-C8", "value_degrees": 120.2}
{"angle": "C7-C8-C9", "value_degrees": 120.5}
{"angle": "C8-C9-C10", "value_degrees": 120.4}